Calculated heats of reaction (isolated molecules, 298.15 K, from a machine-learned potential, ±0.9 kcal/mol)

reaction: type | ΔH (kcal/mol) | Gibbs energy of reaction (kcal/mol)
C[Si](C)(CCl)c1nnc(Oc2ccncn2)o1 + Cl (hydrogen chloride) → C[Si](C)(C)c1nnc(Oc2ccncn2)o1 + ClCl (chlorine): reverse of the chlorination of a saturated carbon | 24.8 | 24.2
C[Si](C)(C)c1nnc(Oc2ccnc(Cl)n2)o1 + Cl (hydrogen chloride) → C[Si](C)(C)c1nnc(Oc2ccncn2)o1 + ClCl (chlorine): reverse of the chlorination of the aromatic ring | 29.2 | 28.3
C[Si](C)(C)c1nnc(Oc2ccnc([N+](=O)[O-])n2)o1 + O (water) → C[Si](C)(C)c1nnc(Oc2ccncn2)o1 + O[N+](=O)[O-] (nitric acid): reverse of the nitration of the aromatic ring with nitric acid | 23.9 | 22.2
C[Si](C)(C)c1nnc(Oc2cc(Cl)ncn2)o1 + Cl (hydrogen chloride) → C[Si](C)(C)c1nnc(Oc2ccncn2)o1 + ClCl (chlorine): reverse of the chlorination of the aromatic ring | 29.8 | 28.9
C[Si](C)(C)c1nnc(Oc2ncncc2[N+](=O)[O-])o1 + O (water) → C[Si](C)(C)c1nnc(Oc2ccncn2)o1 + O[N+](=O)[O-] (nitric acid): reverse of the nitration of the aromatic ring with nitric acid | 20.4 | 18.3